Conformers (calculated, isolated molecules, atoms numbered as in the SMILES, hydrogens last, from a machine-learned potential, ±0.1 kcal/mol)

NS(=O)(=O)c1ccncc1:

conformer: shape | relative energy (kcal/mol)
1: H11-N1-S2-O3 3°; N1-S2-C5-C6 -90° | 0.00
2: H11-N1-S2-O3 -179°; N1-S2-C5-C6 88° | 0.14

Cc1ccc(/C=N\C(=O)CN)cc1:

1: C4-C5-C6-N7 -159°; C6-N7-C8-O9 -99°; N7-C8-C10-N11 176°; C8-C10-N11-H22 -59° | 0.00
2: C4-C5-C6-N7 -158°; C6-N7-C8-O9 -99°; N7-C8-C10-N11 179°; C8-C10-N11-H22 -54° | 0.02
3: C4-C5-C6-N7 175°; C6-N7-C8-O9 -92°; N7-C8-C10-N11 -160°; C8-C10-N11-H22 -162° | 0.57

N/C=C/C=N/C=O:

1: H8-N1-C2-C3 -164°; C2-C3-C4-N5 179°; C4-N5-C6-O7 -34° | 0.00
2: H8-N1-C2-C3 179°; C2-C3-C4-N5 1°; C4-N5-C6-O7 32° | 1.77

N/C=C\C=N/C=O:

1: H8-N1-C2-C3 -178°; C2-C3-C4-N5 36°; C4-N5-C6-O7 -98°; hydrogen bond N1-H···O7 1.91 Å | 0.00
2: H8-N1-C2-C3 163°; C2-C3-C4-N5 -176°; C4-N5-C6-O7 -69° | 0.95
3: H8-N1-C2-C3 -161°; C2-C3-C4-N5 -41°; C4-N5-C6-O7 -71° | 4.11
4: H8-N1-C2-C3 8°; C2-C3-C4-N5 -35°; C4-N5-C6-O7 -69° | 4.76

N/C=C\C=N\C=O:

1: H8-N1-C2-C3 -180°; C2-C3-C4-N5 0°; C4-N5-C6-O7 180°; hydrogen bond N1-H···N5 1.93 Å | 0.00
2: H8-N1-C2-C3 -178°; C2-C3-C4-N5 1°; C4-N5-C6-O7 19°; hydrogen bond N1-H···N5 1.92 Å | 0.87
3: H8-N1-C2-C3 -164°; C2-C3-C4-N5 -179°; C4-N5-C6-O7 34° | 7.69

NC(=O)c1cccc(S(=O)(=O)NCBr)c1:

1: H16-N1-C2-O3 -8°; N1-C2-C4-C5 -163°; C7-C8-S9-O10 167°; C8-S9-N12-C13 -73°; S9-N12-C13-Br14 85° | 0.00
2: H16-N1-C2-O3 9°; N1-C2-C4-C5 159°; C7-C8-S9-O10 -150°; C8-S9-N12-C13 -72°; S9-N12-C13-Br14 86° | 0.16
3: H16-N1-C2-O3 -9°; N1-C2-C4-C5 -160°; C7-C8-S9-O10 26°; C8-S9-N12-C13 -66°; S9-N12-C13-Br14 -148° | 3.67
4: H16-N1-C2-O3 9°; N1-C2-C4-C5 -22°; C7-C8-S9-O10 15°; C8-S9-N12-C13 68°; S9-N12-C13-Br14 137° | 4.31